Bond lengths and angles, calculated (gas phase, atoms numbered as in the SMILES, hydrogens last)

C=C(C)[C@@H](O)[C@H](O)Cc1ccc(C#N)cc1

bond	length (Å)
C1=C2	1.335
C2-C3	1.500
C2-C4	1.506
C4-O5	1.433
C4-C6	1.523
C6-O7	1.416
C6-C8	1.525
C8-C9	1.505
C9:C10	1.398
C10:C11	1.386
C11:C12	1.397
C12-C13	1.434
C13#N14	1.158
C12:C15	1.394
C15:C16	1.388
C16:C9	1.395

angle	value (degrees)
C1-C2-C3	122.7
C1-C2-C4	119.7
C3-C2-C4	117.6
C2-C4-O5	110.7
C2-C4-C6	114.2
O5-C4-C6	104.1
C4-C6-O7	109.6
C4-C6-C8	113.6
O7-C6-C8	108.2
C6-C8-C9	114.9
C8-C9-C10	121.0
C8-C9-C16	120.3
C10-C9-C16	118.7
C9-C10-C11	120.7

O=C[C@@H](/C=C\C(F)F)c1ccccc1

bond	length (Å)
O1=C2	1.205
C2-C3	1.519
C3-C4	1.505
C4=C5	1.333
C5-C6	1.495
C6-F7	1.367
C6-F8	1.358
C3-C9	1.517
C9:C10	1.392
C10:C11	1.392
C11:C12	1.389
C12:C13	1.392
C13:C14	1.389
C14:C9	1.396

angle	value (degrees)
O1-C2-C3	124.8
C2-C3-C4	111.6
C2-C3-C9	107.1
C4-C3-C9	114.4
C3-C4-C5	125.4
C4-C5-C6	124.3
C5-C6-F7	110.9
C5-C6-F8	109.5
F7-C6-F8	106.9
C3-C9-C10	121.1
C3-C9-C14	119.7
C10-C9-C14	119.2
C9-C10-C11	120.4
C10-C11-C12	120.1

CC(=O)N[C@@H]1NC(=O)[C@@H]1S(C)(=O)=O

bond	length (Å)
C1-C2	1.505
C2=O3	1.216
C2-N4	1.370
N4-C5	1.419
C5-N6	1.471
N6-C7	1.358
C7=O8	1.201
C7-C9	1.546
C9-S10	1.777
S10-C11	1.759
S10=O12	1.440
S10=O13	1.431
C9-C5	1.560

angle	value (degrees)
C1-C2-O3	122.9
C1-C2-N4	114.9
O3-C2-N4	122.2
C2-N4-C5	120.5
N4-C5-N6	116.4
N4-C5-C9	118.7
N6-C5-C9	86.6
C5-N6-C7	96.6
N6-C7-O8	134.5
N6-C7-C9	91.2
O8-C7-C9	134.4
C7-C9-S10	114.6
C7-C9-C5	85.7
S10-C9-C5	116.6

N[C@@H](Cl)CCCl

bond	length (Å)
N1-C2	1.414
C2-Cl3	1.850
C2-C4	1.514
C4-C5	1.512
C5-Cl6	1.789

angle	value (degrees)
N1-C2-Cl3	112.8
N1-C2-C4	111.0
Cl3-C2-C4	108.3
C2-C4-C5	114.9
C4-C5-Cl6	111.2